Enthalpies of isomers (computed, isolated molecules, 298.15 K, machine-learned potential, ±1.1 kJ/mol):

**C12H21NS**

isomer: enthalpy above the lowest of these (kJ/mol)
C#C[C@]1(CC)C[C@H](NC)[C@@H](C)[C@@H]1SC: 0
C#C[C@]1(CC)C[C@H](NC)[C@@H](C)[C@H]1SC: 5
C#C[C@]1(CC)C[C@H](NC)[C@H](C)[C@H]1SC: 6
C#C[C@]1(CC)C[C@H](NC)[C@H](C)[C@@H]1SC: 10

**C12H15N3O2**

O=C(c1cncnc1)[C@H]1OCN[C@H]2CCC[C@H]21: 0
O=C(c1cncnc1)[C@H]1OCN[C@@H]2CCC[C@@H]21: 5
O=C(c1cncnc1)[C@H]1OCN[C@H]2CCC[C@@H]21: 7
O=C(c1cncnc1)[C@H]1OCN[C@@H]2CCC[C@H]21: 22

**C10H17N7O**

C=C(NN)N1[C@H](NN)CC[C@@H]2c3nc[nH]c3O[C@@H]21: 0
C=C(NN)N1[C@H](NN)CC[C@H]2c3nc[nH]c3O[C@H]21: 14
C=C(NN)N1[C@H](NN)CC[C@H]2c3nc[nH]c3O[C@@H]21: 52
C=C(NN)N1[C@H](NN)CC[C@@H]2c3nc[nH]c3O[C@H]21: 63